## Bond dissociation enthalpy by substituent, computed (gas phase, 298.15 K, machine-learned potential, ±0.6 kcal/mol)

{"substituent": "methylsulfonyl", "molecule": "CS(=O)(=O)c1cccc(C(=O)OCS)c1", "product": "CS(=O)(=O)c1cccc(C(=O)O[CH]S)c1 + [H]", "bond_dissociation_enthalpy_kcal_per_mol": 97.2}
{"substituent": "acetyl", "molecule": "CC(=O)c1cccc(C(=O)OCS)c1", "product": "CC(=O)c1cccc(C(=O)O[CH]S)c1 + [H]", "bond_dissociation_enthalpy_kcal_per_mol": 96.7}
{"substituent": "acetoxy", "molecule": "CC(=O)Oc1cccc(C(=O)OCS)c1", "product": "CC(=O)Oc1cccc(C(=O)O[CH]S)c1 + [H]", "bond_dissociation_enthalpy_kcal_per_mol": 96.9}
{"substituent": "methyl", "molecule": "Cc1cccc(C(=O)OCS)c1", "product": "Cc1cccc(C(=O)O[CH]S)c1 + [H]", "bond_dissociation_enthalpy_kcal_per_mol": 97.2}
{"substituent": "mercapto", "molecule": "O=C(OCS)c1cccc(S)c1", "product": "O=C(O[CH]S)c1cccc(S)c1 + [H]", "bond_dissociation_enthalpy_kcal_per_mol": 96.7}
{"substituent": "methylthio", "molecule": "CSc1cccc(C(=O)OCS)c1", "product": "CSc1cccc(C(=O)O[CH]S)c1 + [H]", "bond_dissociation_enthalpy_kcal_per_mol": 97.0}
{"substituent": "nitro", "molecule": "O=C(OCS)c1cccc([N+](=O)[O-])c1", "product": "O=C(O[CH]S)c1cccc([N+](=O)[O-])c1 + [H]", "bond_dissociation_enthalpy_kcal_per_mol": 96.7}
{"substituent": "tert-butyl", "molecule": "CC(C)(C)c1cccc(C(=O)OCS)c1", "product": "CC(C)(C)c1cccc(C(=O)O[CH]S)c1 + [H]", "bond_dissociation_enthalpy_kcal_per_mol": 96.6}